Geometry, calculated (isolated molecules, Å, at the energy minimum)

COc1cnnc(O[C@H]2S[C@@H]3CCC[C@@H]3S2)c1SC, C12H16N2O2S3

35
COc1cnnc(O[C@H]2S[C@@H]3CCC[C@@H]3S2)c1SC
C -3.021 5.039 -1.146
O -2.376 3.833 -1.532
C -1.494 3.299 -0.671
C -1.172 3.858 0.577
N -0.312 3.311 1.420
N 0.275 2.159 1.102
C -0.001 1.590 -0.060
O 0.584 0.410 -0.341
C 1.369 -0.182 0.703
S 0.342 -0.762 2.078
C 0.285 -2.509 1.595
C 1.091 -3.468 2.466
C 1.159 -4.719 1.591
C 1.356 -4.181 0.158
C 0.857 -2.720 0.188
S 2.246 -1.567 0.003
C -0.861 2.119 -1.038
S -1.229 1.349 -2.571
C 0.411 0.917 -3.194
H -3.593 4.901 -0.229
H -3.693 5.282 -1.961
H -2.299 5.845 -1.014
H -1.611 4.785 0.914
H 2.076 0.547 1.089
H -0.766 -2.806 1.592
H 2.086 -3.052 2.626
H 0.630 -3.640 3.437
H 0.215 -5.262 1.654
H 1.951 -5.403 1.889
H 2.407 -4.218 -0.128
H 0.804 -4.764 -0.576
H 0.123 -2.500 -0.584
H 0.246 0.618 -4.227
H 0.856 0.102 -2.634
H 1.059 1.789 -3.177

Rotational constants (GHz): 0.642, 0.160, 0.142

COc1cnnc(O[C@@H]2S[C@@H]3CCC[C@@H]3S2)c1SC, C12H16N2O2S3

35
COc1cnnc(O[C@@H]2S[C@@H]3CCC[C@@H]3S2)c1SC
C -3.896 3.313 1.321
O -3.276 2.260 0.595
C -2.296 1.579 1.208
C -1.850 1.848 2.515
N -0.873 1.178 3.103
N -0.252 0.202 2.443
C -0.632 -0.084 1.209
O 0.020 -1.061 0.553
C 1.205 -1.583 1.178
S 2.550 -0.386 1.216
C 3.404 -0.908 -0.314
C 3.402 0.212 -1.356
C 2.007 0.122 -1.967
C 1.768 -1.386 -2.106
C 2.625 -2.051 -0.997
S 1.729 -3.010 0.243
C -1.677 0.551 0.513
S -2.120 0.172 -1.144
C -2.417 -1.608 -1.049
H -4.650 3.719 0.657
H -4.370 2.937 2.228
H -3.174 4.089 1.575
H -2.294 2.625 3.118
H 0.979 -1.874 2.200
H 4.404 -1.221 -0.021
H 4.161 -0.014 -2.112
H 3.632 1.185 -0.927
H 1.277 0.549 -1.280
H 1.924 0.650 -2.915
H 0.717 -1.647 -2.010
H 2.114 -1.738 -3.079
H 3.333 -2.757 -1.431
H -1.507 -2.154 -0.822
H -2.782 -1.885 -2.035
H -3.186 -1.821 -0.311

Rotational constants (GHz): 0.527, 0.201, 0.183

COc1cnnc(S[C@H]2CCC[C@H](/C=N/O)CC[C@@H]2OC)n1, C14H22N4O3S

44
COc1cnnc(S[C@H]2CCC[C@H](/C=N/O)CC[C@@H]2OC)n1
C 1.105 0.884 6.410
O 0.226 1.806 5.754
C 0.100 1.654 4.440
C -0.755 2.554 3.760
N -0.927 2.462 2.465
N -0.283 1.494 1.781
C 0.502 0.677 2.468
S 1.341 -0.617 1.657
C 0.829 -0.353 -0.073
C 1.639 0.804 -0.658
C 1.191 1.381 -2.010
C -0.325 1.448 -2.232
C -0.901 0.305 -3.088
C -2.301 0.684 -3.471
N -3.292 -0.065 -3.202
O -4.488 0.524 -3.651
C -0.841 -1.101 -2.492
C 0.572 -1.655 -2.254
C 0.987 -1.692 -0.785
O 0.172 -2.623 -0.089
C 0.643 -3.948 -0.166
N 0.739 0.713 3.801
H 1.063 1.152 7.459
H 0.765 -0.137 6.257
H 2.116 0.986 6.024
H -1.284 3.335 4.285
H -0.228 -0.101 -0.027
H 2.689 0.506 -0.712
H 1.581 1.610 0.072
H 1.652 0.844 -2.839
H 1.598 2.392 -2.059
H -0.852 1.500 -1.276
H -0.557 2.381 -2.751
H -0.320 0.298 -4.020
H -2.464 1.637 -3.974
H -5.147 -0.116 -3.373
H -1.417 -1.138 -1.566
H -1.370 -1.761 -3.178
H 0.615 -2.686 -2.609
H 1.317 -1.116 -2.838
H 2.038 -2.010 -0.716
H 0.692 -4.310 -1.197
H 1.636 -4.036 0.286
H -0.057 -4.566 0.388

Rotational constants (GHz): 0.375, 0.138, 0.118